Calculated positions (bohr), relaxed molecules. Atoms in the order of the SMILES, hydrogens last

**C=CC/C=C\C(=C)CF**

Double bonds: C1=C2, C4=C5, C6=C7

20
C=CC/C=C\C(=C)CF
C 1.161 -3.161 -4.202
C 0.262 -4.221 -2.101
C -1.405 -2.939 -0.188
C -2.419 -0.432 -1.007
C -1.612 1.846 -0.249
C 0.479 2.372 1.505
C 2.726 1.224 1.426
C -0.096 4.397 3.404
F 1.989 4.993 4.855
H 2.363 -4.213 -5.472
H 0.727 -1.224 -4.690
H 0.754 -6.164 -1.676
H -2.996 -4.196 0.216
H -0.354 -2.737 1.578
H -3.975 -0.484 -2.337
H -2.626 3.490 -0.943
H 3.138 -0.170 -0.006
H 4.188 1.714 2.764
H -0.715 6.117 2.448
H -1.596 3.787 4.682

**NCCC(=O)F**

Double bond: C4=O5

12
NCCC(=O)F
N -0.587 3.058 -1.804
C 0.185 0.439 -1.410
C -0.083 -0.204 1.370
C 0.788 -2.822 1.957
O 1.679 -4.345 0.586
F 0.450 -3.361 4.432
H -2.476 3.240 -1.572
H -0.205 3.600 -3.594
H -0.873 -0.935 -2.535
H 2.160 0.259 -1.953
H -2.042 -0.043 1.998
H 0.999 1.114 2.527

**C=CCC(=O)/C=C\CN**

Double bonds: C1=C2, C4=O5, C6=C7

20
C=CCC(=O)/C=C\CN
C 0.527 -6.243 -1.795
C 0.086 -4.911 0.295
C 1.870 -2.985 1.367
C 0.644 -0.390 1.262
O -0.372 0.509 3.122
C 0.679 0.884 -1.225
C 0.208 3.352 -1.577
C -0.490 5.250 0.428
N -3.132 5.144 1.235
H -0.832 -7.596 -2.497
H 2.269 -6.027 -2.841
H -1.673 -5.166 1.313
H 3.627 -2.985 0.287
H 2.275 -3.388 3.343
H 1.164 -0.288 -2.829
H 0.307 4.047 -3.504
H 0.672 4.963 2.098
H -0.109 7.143 -0.285
H -3.423 3.453 2.080
H -4.294 5.235 -0.280

**CCC(=O)/C=C\[C@@H](O)C(N)=O**

Double bonds: C3=O4, C5=C6, C9=O11

22
CCC(=O)/C=C\[C@@H](O)C(N)=O
C 3.942 4.182 3.272
C 3.775 2.991 0.670
C 1.681 1.074 0.426
O 0.330 0.529 2.219
C 1.371 -0.085 -2.093
C -0.794 -1.051 -2.986
C -3.331 -1.145 -1.714
O -5.226 -0.787 -3.532
C -3.754 -3.728 -0.454
N -2.371 -4.179 1.619
O -5.274 -5.196 -1.380
H 2.193 5.151 3.743
H 4.264 2.751 4.712
H 5.482 5.541 3.339
H 5.534 2.030 0.164
H 3.488 4.414 -0.799
H 3.004 -0.024 -3.325
H -0.827 -1.786 -4.896
H -3.458 0.309 -0.258
H -6.104 -2.397 -3.611
H -2.631 -5.812 2.547
H -1.289 -2.783 2.337

**COc1ccc(/C=N\C(=O)CS)cc1**

Double bonds: C7=N8, C9=O10
Aromatic bonds: C3:C4, C3:C14, C4:C5, C5:C6, C6:C13, C13:C14

25
COc1ccc(/C=N\C(=O)CS)cc1
C 5.246 5.298 -2.219
O 5.368 2.742 -3.013
C 3.429 1.219 -2.352
C 1.326 2.004 -0.971
C -0.570 0.284 -0.385
C -0.397 -2.237 -1.145
C -2.259 -4.200 -0.544
N -4.226 -4.102 0.840
C -5.057 -1.986 2.147
O -6.701 -0.609 1.366
C -3.935 -1.783 4.787
S -4.284 1.331 6.131
C 1.725 -2.983 -2.547
C 3.618 -1.292 -3.145
H 3.607 6.248 -3.032
H 6.962 6.179 -2.909
H 5.177 5.433 -0.164
H 1.129 3.936 -0.353
H -2.187 0.971 0.653
H -1.862 -6.029 -1.396
H -4.845 -3.207 5.962
H -1.925 -2.223 4.710
H -6.481 1.801 4.962
H 1.883 -4.929 -3.160
H 5.257 -1.863 -4.220

**O=C(O)c1cc(C2CCC2)on1**

Double bond: O1=C2
Aromatic bonds: C4:C5, C4:N12, C5:C6, C6:O11, O11:N12

21
O=C(O)c1cc(C2CCC2)on1
O 5.303 4.275 -5.416
C 4.968 2.057 -5.118
O 6.207 0.300 -6.453
C 3.142 1.042 -3.236
C 1.561 2.382 -1.549
C 0.311 0.523 -0.296
C -1.622 0.504 1.714
C -1.170 -1.115 4.114
C -4.022 -1.721 4.127
C -4.097 -1.010 1.300
O 1.081 -1.760 -1.164
N 2.870 -1.408 -3.020
H 5.643 -1.352 -5.906
H 1.401 4.393 -1.331
H -2.045 2.452 2.227
H -0.054 -2.781 3.654
H -0.355 -0.168 5.745
H -4.593 -3.624 4.648
H -5.068 -0.364 5.266
H -5.722 0.023 0.584
H -3.741 -2.649 0.108